**Bond strengths of c1cc2cscc2cn1, computed (gas phase, 298.15 K, ±0.5 kcal/mol)**

| bond | radicals formed | bond dissociation enthalpy (kcal/mol) |
| --- | --- | --- |
| C-H | [c]1cc2cscc2cn1 + [H] (hydrogen atom) | 109.5 |
| C-H | [c]1cncc2cscc12 + [H] (hydrogen atom) | 113.5 |
| C-H | [c]1scc2cnccc12 + [H] (hydrogen atom) | 118.8 |
| C-H | [c]1scc2ccncc12 + [H] (hydrogen atom) | 118.7 |
| C-H | [c]1nccc2cscc12 + [H] (hydrogen atom) | 105.1 |